## Vibrations of N#C[C@@H](O)CC(F)F, C4H5F2NO, computed (gas phase, harmonic)

Frequencies (harmonic, cm-1): 62, 99, 120, 196, 261, 299, 360, 411, 500, 554, 582, 591, 864, 948, 990, 1084, 1116, 1146, 1155, 1227, 1303, 1321, 1384, 1404, 1423, 1454, 1475, 2292, 3056, 3081, 3130, 3146, 3840
Zero-point energy: 244.5 kJ/mol
Entropy at 298.15 K (vibrations below 60 cm^-1 counted as 60): 377.4 J/(mol K)
Rotational constants (GHz): 4.233, 1.036, 0.973